**Isomers, computed (gas phase, 298.15 K)**

**C9H18OSi (±0.9 kJ/mol)**

{"isomer": "C=CO[C@@H](C)/C=C\\[Si](C)(C)C", "relative_enthalpy_kj_per_mol": 7.7}
{"isomer": "C=CO[C@@H](C)/C=C/[Si](C)(C)C", "relative_enthalpy_kj_per_mol": 0.0}

**C9H18O2 (±2 kJ/mol)**

{"isomer": "COC1(CO)CCCCCC1", "relative_enthalpy_kj_per_mol": 18.6}
{"isomer": "CO[C@@H]1OCCC[C@@H]1C(C)C", "relative_enthalpy_kj_per_mol": 0.0}
{"isomer": "CO[C@@H]1CCC[C@H](CCO)C1", "relative_enthalpy_kj_per_mol": 3.2}
{"isomer": "CC(C)(CO)[C@@H]1CCCOC1", "relative_enthalpy_kj_per_mol": 2.9}
{"isomer": "CO[C@@H]1CCCO[C@@H](C)CC1", "relative_enthalpy_kj_per_mol": 47.5}

**C14H14FP (±3 kJ/mol)**

{"isomer": "Cc1ccc([P@@H]Cc2ccc(F)cc2)cc1", "relative_enthalpy_kj_per_mol": 25.0}
{"isomer": "CP(C)c1ccc(-c2ccc(F)cc2)cc1", "relative_enthalpy_kj_per_mol": 0.2}
{"isomer": "CP(C)c1cccc(-c2ccc(F)cc2)c1", "relative_enthalpy_kj_per_mol": 0.0}
{"isomer": "Cc1ccc(C[P@@H]c2ccc(F)cc2)cc1", "relative_enthalpy_kj_per_mol": 22.5}
{"isomer": "Fc1ccc(C[P@@H]Cc2ccccc2)cc1", "relative_enthalpy_kj_per_mol": 28.6}

**C15H25N5S (±1.3 kJ/mol)**

{"isomer": "C[C@@H](c1nn[nH]n1)[C@@H]1CCSCC[C@@H]2C[C@@H]3NCC[C@@H]3[C@H]21", "relative_enthalpy_kj_per_mol": 0.0}
{"isomer": "C[C@@H](c1nn[nH]n1)[C@@H]1CCSCC[C@@H]2C[C@@H]3NCC[C@H]3[C@@H]21", "relative_enthalpy_kj_per_mol": 50.4}
{"isomer": "C[C@@H](c1nn[nH]n1)[C@@H]1CCSCC[C@H]2C[C@@H]3NCC[C@@H]3[C@H]21", "relative_enthalpy_kj_per_mol": 3.7}
{"isomer": "C[C@@H](c1nn[nH]n1)[C@@H]1CCSCC[C@@H]2C[C@H]3NCC[C@H]3[C@H]21", "relative_enthalpy_kj_per_mol": 3.1}